## Reaction enthalpies from bond strengths (calculated, gas phase, 298.15 K, bond dissociation enthalpies in kJ/mol, ±2 kJ/mol)

C1CCC1 (cyclobutane) + C (methane) -> CC1CCC1 (methylcyclobutane) + [H][H] (hydrogen): ΔH 41.7 kJ/mol
  broken: C-H in C1CCC1 (cyclobutane) 417.6, C-H in C (methane) 438.0
  formed: C-C in CC1CCC1 (methylcyclobutane) 378.5, H-H in [H][H] (hydrogen) 435.4

C=C(C)C1CCC1CC(=O)O + ClCl (chlorine) -> O=C(O)CC1CCC1Cl + C=C(C)Cl: ΔH -99.8 kJ/mol
  broken: C-C in C=C(C)C1CCC1CC(=O)O 419.0, Cl-Cl in ClCl (chlorine) 242.0
  formed: C-Cl in O=C(O)CC1CCC1Cl 367.5, C-Cl in C=C(C)Cl 393.3

C=CC1CCC1C(C)(C)C + Cl (hydrogen chloride) -> C=CC1CC(Cl)C1C(C)(C)C + [H][H] (hydrogen): ΔH 47.9 kJ/mol
  broken: C-H in C=CC1CCC1C(C)(C)C 418.9, Cl-H in Cl (hydrogen chloride) 431.1
  formed: C-Cl in C=CC1CC(Cl)C1C(C)(C)C 366.7, H-H in [H][H] (hydrogen) 435.4